## Calculated weakest bonds of unstable molecules (gas phase, 298.15 K, machine-learned potential, ±2 kJ/mol)

molecule: weakest bond; bond dissociation enthalpy (kJ/mol)
- O=C(O)c1cccnc1C(=O)OO: O-O; 195